# Computed acidities (isolated molecules, 298.15 K, machine-learned potential, ±0.4 kcal/mol)

## SN1C=CC=CC1

ion formed: atom; deprotonation enthalpy (kcal/mol)
[S-]N1C=CC=CC1: S; 342.3

## NCCCC(N)=O

[NH-]C(=O)CCCN: N; 357.6
NCC[CH-]C(N)=O: C; 370.8

## COc1c[nH]c(S)n1

COc1c[nH]c([S-])n1: S; 333.6
COc1c[n-]c(S)n1: N; 342.4